Reaction energies (computed, gas phase, 298.15 K, from a machine-learned potential, ±3 kJ/mol):

reaction	type	heat of reaction (kJ/mol)	ΔG (kJ/mol)
Cl[SiH2]Cc1ccc(Cl)cc1 + chlorine, ClCl → Cl[SiH2]C(Cl)c1ccc(Cl)cc1 + hydrogen chloride, Cl	chlorination of a saturated carbon	-109	-106
Cl[SiH2]Cc1ccc(Cl)cc1 + nitric acid, O[N+](=O)[O-] → O=[N+]([O-])c1cc(Cl)ccc1C[SiH2]Cl + water, O	nitration of the aromatic ring with nitric acid	-117	-107
Cl[SiH2]Cc1ccc(Cl)cc1 + chlorine, ClCl → Cl[SiH2]Cc1ccc(Cl)c(Cl)c1 + hydrogen chloride, Cl	chlorination of the aromatic ring	-114	-111
Cl[SiH2]Cc1ccc(Cl)cc1 + methane, C → C[SiH2]Cl + Cc1ccc(Cl)cc1	exchange of groups with methane	5	-6